## Conformers, calculated (gas phase, atoms numbered as in the SMILES, hydrogens last, from a machine-learned potential, ±0.004 eV)

### CO[C@]1(S)CC[C@](NC(C)=O)(S(N)(=O)=O)N(B(O)O)C1

| conformer | shape | ΔE (eV) |
| --- | --- | --- |
| 1 | C1-O2-C3-S4 67°; O2-C3-S4-H24 -84°; C6-C7-N8-C9 -64°; C7-N8-C9-C10 -163°; C6-C7-S12-N13 20°; hydrogen bond N13-H···O11 2.25 Å; hydrogen bond O19-H···O2 2.12 Å | 0.000 |
| 2 | C1-O2-C3-S4 66°; O2-C3-S4-H24 -98°; C6-C7-N8-C9 166°; C7-N8-C9-C10 177°; C6-C7-S12-N13 -76°; O2 on C3 axial; S4 on C3 equatorial; N8 on C7 axial; S12 on C7 equatorial; B17 on N16 equatorial; hydrogen bond N13-H···O19 2.21 Å; hydrogen bond O19-H···O15 1.85 Å | 0.017 |
| 3 | C1-O2-C3-S4 66°; O2-C3-S4-H24 -88°; C6-C7-N8-C9 -60°; C7-N8-C9-C10 167°; C6-C7-S12-N13 135°; O2 on C3 equatorial; S4 on C3 axial; N8 on C7 equatorial; S12 on C7 axial; B17 on N16 equatorial; hydrogen bond N13-H···O11 2.18 Å | 0.017 |
| 4 | C1-O2-C3-S4 67°; O2-C3-S4-H24 -90°; C6-C7-N8-C9 -28°; C7-N8-C9-C10 -176°; C6-C7-S12-N13 65°; O2 on C3 equatorial; S4 on C3 axial; N8 on C7 equatorial; S12 on C7 axial; B17 on N16 equatorial; hydrogen bond N8-H···O19 1.81 Å | 0.107 |
| 5 | C1-O2-C3-S4 -63°; O2-C3-S4-H24 -59°; C6-C7-N8-C9 64°; C7-N8-C9-C10 169°; C6-C7-S12-N13 -83°; O2 on C3 equatorial; S4 on C3 axial; N8 on C7 equatorial; S12 on C7 axial; B17 on N16 equatorial; hydrogen bond N8-H···O14 2.19 Å | 0.197 |

### CO[C@]1(S)CCC[C@H](CO)C[C@H]1S[C@H]1Cc2cnc(N)nc2C1

| conformer | shape | ΔE (eV) |
| --- | --- | --- |
| 1 | C1-O2-C3-S4 67°; O2-C3-S4-H27 50°; C7-C8-C9-O10 62°; C8-C9-O10-H37 63°; C11-C12-S13-C14 -132° | 0.000 |
| 2 | C1-O2-C3-S4 62°; O2-C3-S4-H27 58°; C7-C8-C9-O10 -61°; C8-C9-O10-H37 -177°; C11-C12-S13-C14 -109° | 0.035 |
| 3 | C1-O2-C3-S4 -64°; O2-C3-S4-H27 -52°; C7-C8-C9-O10 177°; C8-C9-O10-H37 73°; C11-C12-S13-C14 -127° | 0.037 |
| 4 | C1-O2-C3-S4 66°; O2-C3-S4-H27 68°; C7-C8-C9-O10 -60°; C8-C9-O10-H37 179°; C11-C12-S13-C14 -56° | 0.065 |
| 5 | C1-O2-C3-S4 63°; O2-C3-S4-H27 55°; C7-C8-C9-O10 178°; C8-C9-O10-H37 176°; C11-C12-S13-C14 35° | 0.118 |